**Conformers (calculated, isolated molecules, atoms numbered as in the SMILES, hydrogens last, from a machine-learned potential, ±0.004 eV)**

NC(=O)[C@H]1CCC[C@@H]2OCNCC[C@@H]21:

conformer: shape, relative energy (eV)
1: H15-N1-C2-O3 8°; N1-C2-C4-C5 101°; C2 on C4 equatorial; O9 on C8 axial; C13 on C14 equatorial, 0.000
2: H15-N1-C2-O3 -167°; N1-C2-C4-C5 -60°; C2 on C4 equatorial; O9 on C8 axial; C13 on C14 equatorial, 0.075
3: H15-N1-C2-O3 2°; N1-C2-C4-C5 103°; C2 on C4 equatorial; O9 on C8 axial; C13 on C14 equatorial, 0.137
4: H15-N1-C2-O3 5°; N1-C2-C4-C5 102°; C2 on C4 equatorial; O9 on C8 axial; C13 on C14 equatorial, 0.168

NC(=O)[C@H]1CCC[C@H]2SC[C@H]([N+](=O)[O-])[C@H]2C1:

1: H17-N1-C2-O3 -174°; N1-C2-C4-C5 139°; C10-C11-N12-O13 -60°, 0.000
2: H17-N1-C2-O3 176°; N1-C2-C4-C5 104°; C10-C11-N12-O13 -130°, 0.022
3: H17-N1-C2-O3 172°; N1-C2-C4-C5 -89°; C10-C11-N12-O13 130°, 0.026
4: H17-N1-C2-O3 8°; N1-C2-C4-C5 77°; C10-C11-N12-O13 1°, 0.076
5: H17-N1-C2-O3 -176°; N1-C2-C4-C5 150°; C10-C11-N12-O13 -57°, 0.098

NC(=O)[C@H]1CCC[C@@H]2SC[C@H]([N+](=O)[O-])[C@H]2C1:

1: H17-N1-C2-O3 -174°; N1-C2-C4-C5 111°; C10-C11-N12-O13 -60°, 0.000
2: H17-N1-C2-O3 -9°; N1-C2-C4-C5 144°; C10-C11-N12-O13 -64°, 0.031
3: H17-N1-C2-O3 -172°; N1-C2-C4-C5 143°; C10-C11-N12-O13 -67°, 0.049
4: H17-N1-C2-O3 -5°; N1-C2-C4-C5 -45°; C10-C11-N12-O13 -57°, 0.094

NC(=O)[C@H]1CCC[C@H]2SCCC[C@H]2C1:

1: H15-N1-C2-O3 174°; N1-C2-C4-C5 98°; C7 on C8 equatorial; C14 on C13 axial, 0.000
2: H15-N1-C2-O3 11°; N1-C2-C4-C5 73°; C7 on C8 equatorial; C14 on C13 axial, 0.013
3: H15-N1-C2-O3 169°; N1-C2-C4-C5 -62°; C7 on C8 equatorial; C14 on C13 axial, 0.027
4: H15-N1-C2-O3 -2°; N1-C2-C4-C5 -64°; C7 on C8 axial; C14 on C13 equatorial, 0.041
5: H15-N1-C2-O3 -1°; N1-C2-C4-C5 139°; C7 on C8 axial; C14 on C13 equatorial, 0.062

NC(=O)[C@H]1CCC[C@@H]2SCCC[C@@H]2C1:

1: H15-N1-C2-O3 -174°; N1-C2-C4-C5 138°; C7 on C8 axial; C14 on C13 equatorial, 0.000
2: H15-N1-C2-O3 -173°; N1-C2-C4-C5 106°; C7 on C8 equatorial; C14 on C13 axial, 0.005
3: H15-N1-C2-O3 -171°; N1-C2-C4-C5 -36°; C7 on C8 axial; C14 on C13 equatorial, 0.010
4: H15-N1-C2-O3 -172°; N1-C2-C4-C5 -28°; C7 on C8 equatorial; C14 on C13 axial, 0.082
5: H15-N1-C2-O3 176°; N1-C2-C4-C5 101°, 0.092

NC(=O)[C@H]1CCCC[C@H]1/C(=C/c1ncccn1)C(=O)O:

1: H21-N1-C2-O3 -164°; N1-C2-C4-C5 139°; C8-C9-C10-C11 14°; C10-C11-C12-N13 -179°; C9-C10-C18-O19 -83°; C2 on C4 axial; C10 on C9 equatorial; hydrogen bond N1-H···O19 2.06 Å, 0.000
2: H21-N1-C2-O3 -4°; N1-C2-C4-C5 -14°; C8-C9-C10-C11 8°; C10-C11-C12-N13 0°; C9-C10-C18-O19 80°; C2 on C4 axial; C10 on C9 equatorial; hydrogen bond O20-H···O3 1.76 Å, 0.115
3: H21-N1-C2-O3 -7°; N1-C2-C4-C5 -172°; C8-C9-C10-C11 78°; C10-C11-C12-N13 -163°; C9-C10-C18-O19 -29°; C2 on C4 equatorial; C10 on C9 axial; hydrogen bond N1-H···O19 2.09 Å; hydrogen bond O20-H···N17 1.64 Å, 0.157
4: H21-N1-C2-O3 -11°; N1-C2-C4-C5 -175°; C8-C9-C10-C11 119°; C10-C11-C12-N13 -24°; C9-C10-C18-O19 -57°; C2 on C4 equatorial; C10 on C9 axial, 0.219
5: H21-N1-C2-O3 -163°; N1-C2-C4-C5 101°; C8-C9-C10-C11 -132°; C10-C11-C12-N13 -10°; C9-C10-C18-O19 -74°; C2 on C4 axial; C10 on C9 equatorial, 0.239